Calculated tautomeric equilibria (gas phase, 298.15 K, machine-learned potential, ±0.3 kcal/mol)

tautomer A: tautomer B; ΔH (A to B) (kcal/mol); ΔG (A to B) (kcal/mol)
- O=CCC=CS: OC=CC=CS; 4.3; 3.3
- O=CCC=CS: OC=CCC=S; 7.6; 8.1
- O=CCC=CS: O=CCCC=S; 1.1; 0.8
- C#CCNS(=O)(=O)C[N+](=O)[O-]: C#CCNS(=O)(=O)C=[N+]([O-])O; 12.1; 12.1